Computed positions (Å), a relaxed molecule. Atoms in no particular order

{"atoms": ["C", "H", "O", "C", "C", "C", "O", "H", "O", "H", "C", "H", "H", "C", "H", "H", "H", "C", "C", "C", "C", "H", "H", "H", "C", "N"],
 "positions": [[0.196, -2.054, 0.865], [2.757, -2.291, -0.171], [0.979, 3.966, -2.61], [0.118, 1.612, -1.589], [2.94, -2.597, 0.86], [0.716, -3.24, 1.225], [-0.408, 5.115, -1.407], [0.835, -1.238, 0.566], [2.013, -3.593, 1.258], [0.89, 1.599, -2.343], [-1.916, 1.718, 0.308], [0.085, -4.062, 1.537], [-2.983, -0.721, 0.772], [-1.235, -1.844, 0.925], [2.874, -1.726, 1.513], [-1.809, -2.656, 1.357], [-1.841, 3.858, 0.032], [-1.377, 0.476, -0.052], [-0.42, 2.823, -1.183], [-1.92, -0.741, 0.562], [-0.367, 0.443, -1.022], [-2.712, 1.757, 1.038], [0.017, -0.508, -1.36], [3.922, -3.047, 0.942], [-1.44, 2.896, -0.245], [0.089, 4.061, -1.778]]}

Bonds of each atom but hydrogen, with their lengths:
C1: C6 1.344, H8 1.079, C14 1.448
O3: N26 1.222
C4: H10 1.079, C19 1.386, C21 1.387
C5: H2 1.091, O9 1.418, H15 1.091, H24 1.083
C6: C1 1.344, O9 1.345, H12 1.082
O7: N26 1.223
O9: C5 1.418, C6 1.345
C11: C18 1.401, H22 1.081, C25 1.386
C14: C1 1.448, H16 1.084, C20 1.348
C18: C11 1.401, C20 1.467, C21 1.401
C19: C4 1.386, C25 1.388, N26 1.465
C20: H13 1.084, C14 1.348, C18 1.467
C21: C4 1.387, C18 1.401, H23 1.080
C25: C11 1.386, H17 1.078, C19 1.388
N26: O3 1.222, O7 1.223, C19 1.465

Double bonds: C1=C6, O7=N26, C14=C20
Aromatic bonds: C4:C19, C4:C21, C11:C18, C11:C25, C18:C21, C19:C25

C6=C1 E: O9 and C14 on opposite sides
C14=C20 Z: C1 and C18 on the same side

SMILES: CO/C=C/C=C\c1ccc([N+](=O)[O-])cc1

Atoms in the order of the SMILES: C5, O9, C6, C1, C14, C20, C18, C21, C4, C19, N26, O7, O3, C25, C11